## Isomers (calculated, gas phase, 298.15 K)

### C12H11N5OS (±0.04 eV)

| isomer | ΔH relative to the lowest isomer listed (eV) |
| --- | --- |
| NNc1ccc2cnc(COc3ncns3)cc2c1 | 0.000 |
| O[C@H](NNc1nnsn1)c1ccc2ccccc2c1 | 0.393 |
| ONc1ccccc1CSc1cncc2nn[nH]c12 | 1.410 |
| ONc1cccc2ccc(CSc3nnn[nH]3)cc12 | 1.534 |
| C(#C[C@H]1CC[C@@H](Oc2ccncn2)N1)c1nncs1 | 1.535 |

### C11H16FN3O (±0.03 eV)

| isomer | ΔH relative to the lowest isomer listed (eV) |
| --- | --- |
| OCC[C@H]1Nc2ccnnc2C[C@@H]1CCF | 0.000 |
| F[C@H]1CCCCC[C@@H]1OCc1ccnnn1 | 1.325 |

### C5H11FN2S (±0.018 eV)

| isomer | ΔH relative to the lowest isomer listed (eV) |
| --- | --- |
| N[C@H]1[C@H](N)CCS[C@H]1F | 0.000 |
| CS[C@H]1CNCN[C@H]1F | 0.356 |
| CC(C)(C)NC(=S)NF | 1.718 |
| CSN1CCN(F)CC1 | 2.639 |

### C16H22N4OS (±0.014 eV)

| isomer | ΔH relative to the lowest isomer listed (eV) |
| --- | --- |
| N[C@H]1CCS[C@H]2CCCN(/C=C/c3cccc(/C=N/O)n3)[C@H]12 | 0.000 |
| N[C@H]1CCS[C@H]2CCCN(/C=C\c3cccc(/C=N/O)n3)[C@H]12 | 0.106 |
| N[C@H]1CCS[C@H]2CCCN(/C=C\c3cccc(/C=N\O)n3)[C@@H]12 | 0.209 |
| N[C@H]1CCS[C@H]2CCCN(/C=C\c3cccc(/C=N/O)n3)[C@@H]12 | 0.313 |

### C3H6ClNO (±0.013 eV)

| isomer | ΔH relative to the lowest isomer listed (eV) |
| --- | --- |
| CN(C=O)CCl | 0.000 |
| CC(=N)OCCl | 0.350 |
| O=CCNCCl | 0.527 |
| O[C@H]1CN[C@H]1Cl | 1.018 |

### C12H13ClO (±0.01 eV)

| isomer | ΔH relative to the lowest isomer listed (eV) |
| --- | --- |
| O/C(=C\C1CC1)Cc1ccc(Cl)cc1 | 0.000 |
| O/C(=C/C1CC1)Cc1ccc(Cl)cc1 | 0.125 |